Conformers, computed (gas phase, atoms numbered as in the SMILES, hydrogens last, ±0.4 kJ/mol)

NC[C@H]1C(=O)NC(=O)[C@@H]1Cc1ccccc1

| conformer | shape | relative energy (kJ/mol) |
| --- | --- | --- |
| 1 | H17-N1-C2-C3 81°; N1-C2-C3-C4 -57°; C7-C9-C10-C11 179°; C9-C10-C11-C12 103° | 0.0 |
| 2 | H17-N1-C2-C3 -164°; N1-C2-C3-C4 -56°; C7-C9-C10-C11 -66°; C9-C10-C11-C12 83° | 0.2 |
| 3 | H17-N1-C2-C3 180°; N1-C2-C3-C4 72°; C7-C9-C10-C11 -66°; C9-C10-C11-C12 84° | 4.5 |
| 4 | H17-N1-C2-C3 171°; N1-C2-C3-C4 177°; C7-C9-C10-C11 -69°; C9-C10-C11-C12 -99° | 5.6 |
| 5 | H17-N1-C2-C3 67°; N1-C2-C3-C4 66°; C7-C9-C10-C11 177°; C9-C10-C11-C12 -76° | 6.0 |

NC[C@H]1C(=O)NC(=O)[C@@H]1OC(F)(F)F

| conformer | shape | relative energy (kJ/mol) |
| --- | --- | --- |
| 1 | H15-N1-C2-C3 83°; N1-C2-C3-C4 -57°; C7-C9-O10-C11 115°; C9-O10-C11-F12 -178° | 0.0 |
| 2 | H15-N1-C2-C3 -65°; N1-C2-C3-C4 71°; C7-C9-O10-C11 115°; C9-O10-C11-F12 62° | 9.5 |

NC[C@H]1C(=O)NC(=O)[C@@H]1Oc1ccccc1

| conformer | shape | relative energy (kJ/mol) |
| --- | --- | --- |
| 1 | H17-N1-C2-C3 -161°; N1-C2-C3-C4 -55°; C7-C9-O10-C11 92°; C9-O10-C11-C12 -21° | 0.0 |
| 2 | H17-N1-C2-C3 81°; N1-C2-C3-C4 -61°; C7-C9-O10-C11 170°; C9-O10-C11-C12 173° | 8.8 |
| 3 | H17-N1-C2-C3 -52°; N1-C2-C3-C4 67°; C7-C9-O10-C11 94°; C9-O10-C11-C12 155° | 9.2 |
| 4 | H17-N1-C2-C3 169°; N1-C2-C3-C4 177°; C7-C9-O10-C11 170°; C9-O10-C11-C12 175° | 10.5 |
| 5 | H17-N1-C2-C3 177°; N1-C2-C3-C4 -174°; C7-C9-O10-C11 95°; C9-O10-C11-C12 155° | 10.5 |

NC[C@H]1C(=O)NC(=O)[C@@H]1[SiH3]

| conformer | shape | relative energy (kJ/mol) |
| --- | --- | --- |
| 1 | H11-N1-C2-C3 -163°; N1-C2-C3-C4 -57° | 0.0 |
| 2 | H11-N1-C2-C3 172°; N1-C2-C3-C4 -179° | 4.4 |
| 3 | H11-N1-C2-C3 -179°; N1-C2-C3-C4 71°; hydrogen bond N1-H···O5 2.29 Å | 4.4 |
| 4 | H11-N1-C2-C3 67°; N1-C2-C3-C4 66° | 4.6 |
| 5 | H11-N1-C2-C3 -171°; N1-C2-C3-C4 173° | 9.0 |

NC[C@H]1C(=O)NC(=O)[C@H]1c1ccc(F)cc1

| conformer | shape | relative energy (kJ/mol) |
| --- | --- | --- |
| 1 | H17-N1-C2-C3 87°; N1-C2-C3-C4 -53°; C7-C9-C10-C11 -155° | 0.0 |
| 2 | H17-N1-C2-C3 -65°; N1-C2-C3-C4 74°; C7-C9-C10-C11 -134° | 3.2 |
| 3 | H17-N1-C2-C3 -164°; N1-C2-C3-C4 175°; C7-C9-C10-C11 -124° | 3.2 |
| 4 | H17-N1-C2-C3 -58°; N1-C2-C3-C4 72°; C7-C9-C10-C11 -152°; hydrogen bond N1-H···O5 2.30 Å | 4.1 |
| 5 | H17-N1-C2-C3 -165°; N1-C2-C3-C4 166°; C7-C9-C10-C11 -140° | 4.7 |

NC[C@H]1C(=O)NC(=O)[C@@H]1c1ccc(N)cc1

| conformer | shape | relative energy (kJ/mol) |
| --- | --- | --- |
| 1 | H17-N1-C2-C3 79°; N1-C2-C3-C4 -56°; C7-C9-C10-C11 138°; C12-C13-N14-H26 -26° | 0.0 |
| 2 | H17-N1-C2-C3 -163°; N1-C2-C3-C4 -55°; C7-C9-C10-C11 -49°; C12-C13-N14-H26 156° | 0.0 |
| 3 | H17-N1-C2-C3 -51°; N1-C2-C3-C4 66°; C7-C9-C10-C11 136°; C12-C13-N14-H26 -156° | 6.9 |
| 4 | H17-N1-C2-C3 -64°; N1-C2-C3-C4 -177°; C7-C9-C10-C11 -41°; C12-C13-N14-H26 27° | 7.8 |
| 5 | H17-N1-C2-C3 56°; N1-C2-C3-C4 175°; C7-C9-C10-C11 -60°; C12-C13-N14-H26 157° | 10.6 |